Conformers, calculated (isolated molecules, atoms numbered as in the SMILES, hydrogens last, ±0.1 kcal/mol)

CC(=O)c1ccccc1[Si](C)(C)C

conformer	shape	relative energy (kcal/mol)
1	C1-C2-C4-C5 2°; C8-C9-Si10-C11 113°	0.00
2	C1-C2-C4-C5 -125°; C8-C9-Si10-C11 -135°	5.51

CC(=O)c1cccn1C(F)F

conformer	shape	relative energy (kcal/mol)
1	C1-C2-C4-C5 -1°; C7-N8-C9-F10 78°	0.00
2	C1-C2-C4-C5 0°; C7-N8-C9-F10 -120°	4.68
3	C1-C2-C4-C5 -171°; C7-N8-C9-F10 -27°	6.74
4	C1-C2-C4-C5 166°; C7-N8-C9-F10 -120°	6.89

CC(=O)c1cccnc1[Si](C)(C)C

conformer	shape	relative energy (kcal/mol)
1	C1-C2-C4-C5 -7°; N8-C9-Si10-C11 -110°	0.00
2	C1-C2-C4-C5 -11°; N8-C9-Si10-C11 125°	0.05